Distorted molecules, computed positions (Å) and forces (eV/Å, ±0.009). Atoms in the order of the SMILES, hydrogens last

**C=C(C)[C@H]1C(=O)NC(=O)[C@@H]1CO**

Energy above the relaxed shape: 3.95 eV

| atom | x (Å) | y (Å) | z (Å) | Fx (eV/Å) | Fy (eV/Å) | Fz (eV/Å) |
| --- | --- | --- | --- | --- | --- | --- |
| C1 | -1.79 | 0.18 | 2.03 | 4.66 | 5.50 | 2.08 |
| C2 | -0.82 | 0.75 | 1.23 | -0.32 | -0.06 | 1.92 |
| C3 | 0.15 | 1.82 | 1.73 | -3.37 | 2.21 | -1.87 |
| C4 | -0.52 | 0.23 | -0.13 | -2.96 | -2.88 | -0.92 |
| C5 | -0.46 | 1.26 | -1.24 | 2.31 | -1.56 | -0.46 |
| O6 | -1.03 | 2.25 | -1.48 | -3.21 | 3.09 | 0.79 |
| N7 | 0.53 | 0.90 | -2.07 | 6.05 | -5.33 | -2.99 |
| C8 | 1.25 | -0.50 | -1.66 | -3.07 | 4.78 | 1.27 |
| O9 | 2.00 | -1.13 | -2.30 | 0.97 | -0.60 | -1.34 |
| C10 | 0.72 | -0.78 | -0.24 | 1.63 | 8.70 | -2.60 |
| C11 | 0.45 | -2.10 | -0.20 | 2.21 | -7.65 | -1.50 |
| O12 | -0.43 | -2.75 | -1.15 | -2.66 | 2.23 | 5.38 |
| H13 | -1.88 | 0.61 | 3.10 | -0.15 | -1.04 | -1.81 |
| H14 | -2.37 | -0.49 | 1.64 | -3.23 | -3.56 | -1.54 |
| H15 | 1.11 | 1.54 | 1.54 | 2.76 | -0.77 | -0.12 |
| H16 | -0.02 | 2.15 | 2.72 | 0.01 | -0.26 | 1.01 |
| H17 | 0.01 | 2.82 | 1.13 | 0.06 | -1.84 | 0.67 |
| H18 | -1.51 | -0.46 | -0.47 | 2.44 | 1.65 | 0.82 |
| H19 | 0.95 | 1.19 | -3.04 | -2.03 | 0.13 | 2.64 |
| H20 | 1.56 | -0.36 | 0.43 | -1.29 | -1.23 | -0.66 |
| H21 | 0.05 | -2.20 | 0.69 | -2.20 | -1.77 | 4.41 |
| H22 | 1.47 | -2.73 | -0.21 | -1.95 | 1.23 | 0.15 |
| H23 | 0.09 | -2.85 | -1.85 | 3.34 | -0.99 | -5.32 |

**CC(=O)C[C@H]1C(=O)N[C@H]1CCO**

Energy above the relaxed shape: 5.05 eV

| atom | x (Å) | y (Å) | z (Å) | Fx (eV/Å) | Fy (eV/Å) | Fz (eV/Å) |
| --- | --- | --- | --- | --- | --- | --- |
| C1 | 0.56 | 0.64 | -3.55 | -0.63 | -4.20 | 0.96 |
| C2 | 0.86 | 0.16 | -2.14 | 3.32 | -1.08 | 3.86 |
| O3 | 1.46 | -0.88 | -1.68 | -2.30 | 2.38 | -3.39 |
| C4 | 0.63 | 1.20 | -1.05 | -5.84 | -8.96 | 3.98 |
| C5 | 1.21 | 0.70 | 0.42 | -4.96 | 3.62 | -2.89 |
| C6 | 0.77 | 1.78 | 1.50 | -1.41 | -17.94 | -3.56 |
| O7 | 0.94 | 2.81 | 1.66 | 2.61 | 18.13 | 3.06 |
| N8 | 0.11 | 0.76 | 2.14 | -1.11 | -0.14 | 3.13 |
| C9 | 0.36 | -0.25 | 1.23 | 0.66 | -3.75 | -2.84 |
| C10 | -0.89 | -0.89 | 0.60 | -1.36 | 1.65 | 0.61 |
| C11 | -1.58 | -1.85 | 1.56 | -0.05 | -0.97 | -0.97 |
| O12 | -1.90 | -1.35 | 2.84 | 9.88 | 9.63 | -9.99 |
| H13 | 0.85 | -0.21 | -4.18 | -0.50 | 0.39 | -0.28 |
| H14 | -0.52 | 0.79 | -3.54 | -0.09 | 0.22 | -0.54 |
| H15 | 1.09 | 1.47 | -3.87 | 0.99 | 1.88 | -0.12 |
| H16 | 0.95 | 2.00 | -1.37 | 3.20 | 8.06 | -2.52 |
| H17 | -0.60 | 1.30 | -1.01 | 2.98 | -0.01 | 0.21 |
| H18 | 2.19 | 0.49 | 0.35 | 3.65 | -0.77 | -0.24 |
| H19 | -0.40 | 0.62 | 3.00 | 0.04 | 0.53 | -0.20 |
| H20 | 1.04 | -1.18 | 1.38 | -0.85 | 1.38 | 1.12 |
| H21 | -0.63 | -1.50 | -0.27 | 0.04 | 0.20 | 0.05 |
| H22 | -1.68 | -0.13 | 0.32 | 1.12 | -0.48 | 0.04 |
| H23 | -2.40 | -2.26 | 0.95 | -0.09 | 0.15 | 1.00 |
| H24 | -0.84 | -2.61 | 1.65 | 0.32 | -1.11 | 0.47 |
| H25 | -2.38 | -1.75 | 3.33 | -9.64 | -8.79 | 9.05 |

**C[S@](=O)C(=O)C(=O)c1ccc([N+](=O)[O-])cc1**

Energy above the relaxed shape: 10.80 eV

| atom | x (Å) | y (Å) | z (Å) | Fx (eV/Å) | Fy (eV/Å) | Fz (eV/Å) |
| --- | --- | --- | --- | --- | --- | --- |
| C1 | 1.70 | 4.02 | -0.67 | -10.71 | 0.02 | -0.43 |
| S2 | 0.96 | 2.62 | -1.61 | -3.22 | 1.64 | -0.41 |
| O3 | -0.66 | 2.67 | -1.36 | 5.11 | -0.42 | -0.20 |
| C4 | 1.82 | 1.53 | -0.40 | -25.12 | 5.60 | 0.50 |
| O5 | 2.73 | 1.07 | -0.35 | 24.02 | -9.27 | 0.17 |
| C6 | 0.62 | 0.94 | 0.64 | 2.99 | 6.71 | -1.08 |
| O7 | 0.45 | 1.84 | 1.43 | -0.79 | 0.47 | 1.95 |
| C8 | -0.02 | -0.23 | 0.58 | 2.51 | -4.46 | -6.83 |
| C9 | -0.98 | -0.62 | 1.44 | 7.01 | -3.80 | -8.89 |
| C10 | -1.53 | -1.71 | 1.42 | -5.13 | -12.10 | -4.39 |
| C11 | -1.17 | -2.67 | 0.17 | -5.58 | 0.98 | 8.21 |
| N12 | -1.94 | -3.91 | 0.20 | -0.62 | -3.88 | 1.28 |
| O13 | -2.83 | -4.36 | 1.17 | 3.62 | 2.75 | -4.02 |
| O14 | -1.47 | -4.65 | -0.69 | -1.93 | -0.15 | 1.19 |
| C15 | -0.24 | -2.49 | -0.66 | 2.70 | 9.27 | 1.75 |
| C16 | 0.38 | -1.03 | -0.60 | -7.56 | -4.08 | 8.68 |
| H17 | 2.62 | 4.12 | -0.68 | 8.88 | -0.05 | 0.42 |
| H18 | 1.10 | 3.94 | 0.27 | 1.10 | 0.30 | -0.31 |
| H19 | 1.33 | 4.89 | -1.22 | -0.27 | 0.14 | 0.11 |
| H20 | -1.32 | -0.16 | 2.05 | -6.08 | 11.38 | 13.13 |
| H21 | -2.46 | -2.18 | 1.98 | 2.20 | 1.42 | -0.73 |
| H22 | 0.08 | -2.96 | -1.41 | 1.97 | -4.35 | -5.46 |
| H23 | 1.03 | -0.89 | -1.29 | 4.90 | 1.88 | -4.65 |

**C=C[C@H]([SiH3])OC/C=C\C(C)C**

Energy above the relaxed shape: 0.45 eV

| atom | x (Å) | y (Å) | z (Å) | Fx (eV/Å) | Fy (eV/Å) | Fz (eV/Å) |
| --- | --- | --- | --- | --- | --- | --- |
| C1 | 2.90 | -2.07 | 0.89 | 0.16 | -0.26 | -0.97 |
| C2 | 2.64 | -0.80 | 0.59 | -0.25 | 0.15 | -1.34 |
| C3 | 2.54 | -0.20 | -0.85 | -0.93 | -1.52 | 2.41 |
| Si4 | 3.97 | 0.86 | -1.16 | 1.23 | 1.84 | 0.00 |
| O5 | 1.36 | 0.57 | -1.00 | 0.10 | -0.10 | -0.25 |
| C6 | 0.18 | -0.21 | -0.98 | -0.91 | -0.11 | -0.89 |
| C7 | -0.97 | 0.70 | -1.32 | 1.64 | -0.76 | 0.15 |
| C8 | -2.06 | 0.85 | -0.62 | -2.98 | 0.36 | 1.48 |
| C9 | -2.50 | 0.19 | 0.70 | 1.04 | 0.70 | -0.44 |
| C10 | -2.83 | 1.30 | 1.73 | 0.04 | 0.29 | -0.34 |
| C11 | -3.67 | -0.76 | 0.49 | 0.00 | 1.23 | -0.70 |
| H12 | 3.05 | -2.81 | 0.08 | -0.09 | 0.51 | 0.71 |
| H13 | 2.98 | -2.40 | 1.91 | -0.01 | -0.11 | 0.03 |
| H14 | 2.45 | -0.10 | 1.38 | -0.01 | 0.43 | 0.42 |
| H15 | 2.54 | -1.06 | -1.50 | -0.12 | -0.39 | -0.69 |
| H16 | 5.21 | 0.07 | -1.15 | 0.10 | -0.18 | 0.10 |
| H17 | 3.85 | 1.49 | -2.48 | -0.02 | 0.05 | -0.08 |
| H18 | 4.04 | 1.95 | -0.11 | -0.01 | -0.56 | -0.45 |
| H19 | 0.21 | -1.02 | -1.77 | 0.33 | 0.57 | 0.72 |
| H20 | 0.03 | -0.67 | -0.01 | 0.14 | -0.22 | 0.11 |
| H21 | -0.84 | 1.26 | -2.20 | 0.13 | 0.48 | -0.89 |
| H22 | -2.87 | 1.54 | -0.98 | 0.86 | -0.48 | 0.07 |
| H23 | -1.64 | -0.37 | 1.09 | -0.21 | 0.02 | 0.02 |
| H24 | -3.71 | 1.93 | 1.38 | 1.14 | -0.60 | 0.42 |
| H25 | -1.92 | 1.95 | 1.93 | -1.20 | -0.64 | -0.31 |
| H26 | -3.11 | 0.80 | 2.67 | -0.02 | 0.30 | -0.05 |
| H27 | -4.51 | -0.18 | 0.09 | 0.02 | -0.19 | 0.08 |
| H28 | -3.96 | -1.17 | 1.42 | -0.26 | -0.55 | 0.62 |
| H29 | -3.43 | -1.52 | -0.25 | 0.08 | -0.29 | 0.02 |